Calculated isomers (isolated molecules, 298.15 K, ±1.2 kJ/mol)

C2H6N2O3

| isomer | ΔH relative to the lowest isomer listed (kJ/mol) |
| --- | --- |
| NCOC[N+](=O)[O-] | 280 |
| CON(N)C(=O)O | 178 |
| NCCO[N+](=O)[O-] | 370 |
| N[C@@H](NO)C(=O)O | 83 |
| NN(CO)C(=O)O | 0 |

C14H18

| isomer | ΔH relative to the lowest isomer listed (kJ/mol) |
| --- | --- |
| Cc1ccc(/C=C/C=C\C(C)C)cc1 | 5 |
| Cc1ccc(/C=C/C=C/C(C)C)cc1 | 0 |
| Cc1ccc(/C=C\C=C\C(C)C)cc1 | 10 |
| Cc1ccc(/C=C\C=C/C(C)C)cc1 | 15 |